**Geometry (calculated, gas phase, Å, at the energy minimum)**

9
C2H4BrNO
H -1.0326 -1.0067 1.5610
N 0.7468 0.9844 -0.5991
O -0.0359 -1.3632 -0.2768
C -0.7836 -0.5806 0.5994
Br -2.3390 0.3041 -0.1152
H -0.0444 1.1674 -1.1989
C 0.5428 -0.1082 0.2423
H 1.3553 -0.2948 0.9312
H 1.5907 0.8977 -1.1439
SMILES: N[C@@H]1O[C@@H]1Br

17
C4H8N2O2S
H 2.0583 -0.4944 -0.5960
H 0.7963 1.9963 -0.6851
N -0.4184 -0.5087 0.8477
H -0.7587 -0.4848 2.8746
H -0.4217 -1.1182 0.0436
N 0.5810 1.0303 -0.5105
H -1.2082 -1.9895 2.0312
C -1.2254 -0.9049 1.9852
O -2.5637 -0.5175 1.8800
C 1.3047 0.0182 -1.1829
H -2.5665 0.4446 1.9658
C -0.1305 0.7929 0.6280
H 2.2788 -0.3665 -3.1173
O 0.5398 -0.8706 -2.0001
H 0.9110 0.8670 -3.1616
S -0.5912 2.0385 1.6320
C 1.4144 0.0673 -2.6345
SMILES: OCNC(=S)N[C@@H]1CO1

33
C13H16N2O2
N -0.6527 -1.4820 0.2251
C 1.4360 -0.1986 0.2057
H 2.9979 3.9269 1.8924
C 0.7654 -1.5114 -0.1364
H -2.9908 1.2676 -1.4894
C -3.5500 0.3346 -1.4166
H -3.1904 -1.7154 -0.6690
N 3.4785 3.3369 1.2341
C -2.7194 -0.7513 -0.8181
C 1.9840 -3.6878 0.0177
H 0.9014 -1.6913 -1.2112
C 1.8351 1.6256 1.7445
H -3.8657 0.0914 -2.4356
C 1.4121 -2.6424 0.6110
O -5.4469 1.7080 -1.1140
H 1.3929 -2.5611 1.6922
H 2.0084 -3.7742 -1.0608
C 2.3679 0.3648 -0.6596
H 2.4490 -4.4761 0.5914
H 3.7562 1.9611 -1.0218
H -6.2541 1.7950 -0.5921
C 3.0326 1.5407 -0.3352
H 1.6238 2.1154 2.6866
O -5.2614 -0.0567 0.2516
C 2.7730 2.1863 0.8737
H 2.5806 -0.1211 -1.6036
H -1.0529 -2.4092 0.2261
C -1.4560 -0.5515 -0.4301
H 3.8274 3.8690 0.4547
C 1.1781 0.4502 1.4126
H -0.9848 0.4155 -0.5667
H 0.4422 0.0355 2.0885
C -4.8174 0.6059 -0.6473
SMILES: C=C[C@@H](N/C=C/CC(=O)O)c1ccc(N)cc1